Bond strengths (calculated, isolated molecules, 298.15 K, some bonds left out, ±2 kJ/mol)

O=C(NC12CCCNC1CCC2)c1nccc2c1CCCCC2

bond: radicals formed | bond dissociation enthalpy (kJ/mol)
C-N: O=[C]c1nccc2c1CCCCC2 + [NH]C12CCCNC1CCC2 | 414
C-N: [NH]C(=O)c1nccc2c1CCCCC2 + C1CNC2CCC[C]2C1 | 404
C-C: O=[C]NC12CCCNC1CCC2 + [c]1nccc2c1CCCCC2 | 393
N-H: O=C([N]C12CCCNC1CCC2)c1nccc2c1CCCCC2 + hydrogen atom, [H] | 449
C-H: O=C(NC12[CH]CCNC1CCC2)c1nccc2c1CCCCC2 + hydrogen atom, [H] | 417
C-H: O=C(NC12C[CH]CNC1CCC2)c1nccc2c1CCCCC2 + hydrogen atom, [H] | 418
C-H: O=C(NC12CC[CH]NC1CCC2)c1nccc2c1CCCCC2 + hydrogen atom, [H] | 389
N-H: O=C(NC12CCC[N]C1CCC2)c1nccc2c1CCCCC2 + hydrogen atom, [H] | 398
C-H: O=C(NC12CCCN[C]1CCC2)c1nccc2c1CCCCC2 + hydrogen atom, [H] | 372
C-H: O=C(NC12CC[CH]C1NCCC2)c1nccc2c1CCCCC2 + hydrogen atom, [H] | 403
C-H: O=C(NC12C[CH]CC1NCCC2)c1nccc2c1CCCCC2 + hydrogen atom, [H] | 402
C-H: O=C(NC12[CH]CCC1NCCC2)c1nccc2c1CCCCC2 + hydrogen atom, [H] | 408
C-H: O=C(NC12CCCNC1CCC2)c1n[c]cc2c1CCCCC2 + hydrogen atom, [H] | 450
C-H: O=C(NC12CCCNC1CCC2)c1nc[c]c2c1CCCCC2 + hydrogen atom, [H] | 473
C-H: O=C(NC12CCCNC1CCC2)c1nccc2c1[CH]CCCC2 + hydrogen atom, [H] | 371
C-H: O=C(NC12CCCNC1CCC2)c1nccc2c1C[CH]CCC2 + hydrogen atom, [H] | 405
C-H: O=C(NC12CCCNC1CCC2)c1nccc2c1CC[CH]CC2 + hydrogen atom, [H] | 410
C-H: O=C(NC12CCCNC1CCC2)c1nccc2c1CCC[CH]C2 + hydrogen atom, [H] | 405
C-H: O=C(NC12CCCNC1CCC2)c1nccc2c1CCCC[CH]2 + hydrogen atom, [H] | 369

CSCOC(=O)NCCO

C-S: methyl radical, [CH3] + O=C(NCCO)OC[S] | 305
C-S: C[S] + [CH2]OC(=O)NCCO | 300
C-O: [CH2]SC + [O]C(=O)NCCO | 337
C-O: CSC[O] + O=[C]NCCO | 403
C-N: CSCO[C]=O + [NH]CCO | 422
C-N: CSCOC([NH])=O + [CH2]CO | 408
C-C: [CH2]NC(=O)OCSC + [CH2]O | 341
C-O: [CH2]CNC(=O)OCSC + hydroxyl radical, [OH] | 399
C-H: [CH2]SCOC(=O)NCCO + hydrogen atom, [H] | 399
C-H: CS[CH]OC(=O)NCCO + hydrogen atom, [H] | 400
N-H: CSCOC(=O)[N]CCO + hydrogen atom, [H] | 450
C-H: CSCOC(=O)N[CH]CO + hydrogen atom, [H] | 396
C-H: CSCOC(=O)NC[CH]O + hydrogen atom, [H] | 389
O-H: CSCOC(=O)NCC[O] + hydrogen atom, [H] | 442

CS(=O)(=O)c1ncc(N)cn1

C-S: methyl radical, [CH3] + Nc1cnc([S](=O)=O)nc1 | 309
C-S: C[S](=O)=O + Nc1cn[c]nc1 | 316
C-N: CS(=O)(=O)c1nc[c]cn1 + amino radical, [NH2] | 447
C-H: [CH2]S(=O)(=O)c1ncc(N)cn1 + hydrogen atom, [H] | 439
C-H: CS(=O)(=O)c1n[c]c(N)cn1 + hydrogen atom, [H] | 447
N-H: CS(=O)(=O)c1ncc([NH])cn1 + hydrogen atom, [H] | 393

OCCc1nncs1

C-O: hydroxyl radical, [OH] + [CH2]Cc1nncs1 | 406
C-C: [CH2]O + [CH2]c1nncs1 | 329
C-C: [CH2]CO + [c]1nncs1 | 458
O-H: [O]CCc1nncs1 + hydrogen atom, [H] | 449
C-H: O[CH]Cc1nncs1 + hydrogen atom, [H] | 397
C-H: OC[CH]c1nncs1 + hydrogen atom, [H] | 378
C-H: OCCc1nn[c]s1 + hydrogen atom, [H] | 477

O=[N+]([O-])c1ccc(CSSCF)cc1

C-C: O=[N+]([O-])c1cc[c]cc1 + [CH2]SSCF | 417
C-S: [CH2]c1ccc([N+](=O)[O-])cc1 + FCS[S] | 212
S-S: O=[N+]([O-])c1ccc(C[S])cc1 + FC[S] | 282
C-S: O=[N+]([O-])c1ccc(CS[S])cc1 + [CH2]F | 256
C-F: [CH2]SSCc1ccc([N+](=O)[O-])cc1 + fluorine atom, [F] | 445
C-H: O=[N+]([O-])c1[c]cc(CSSCF)cc1 + hydrogen atom, [H] | 484
C-H: O=[N+]([O-])c1c[c]c(CSSCF)cc1 + hydrogen atom, [H] | 478
C-H: O=[N+]([O-])c1ccc([CH]SSCF)cc1 + hydrogen atom, [H] | 358
C-H: O=[N+]([O-])c1ccc(CSS[CH]F)cc1 + hydrogen atom, [H] | 406

COc1ccc[nH]1

C-O: methyl radical, [CH3] + [O]c1ccc[nH]1 | 194
C-O: methoxy radical, C[O] + [c]1ccc[nH]1 | 448
C-H: [CH2]Oc1ccc[nH]1 + hydrogen atom, [H] | 411
C-H: COc1[c]cc[nH]1 + hydrogen atom, [H] | 502
C-H: COc1c[c]c[nH]1 + hydrogen atom, [H] | 498
C-H: COc1cc[c][nH]1 + hydrogen atom, [H] | 503
N-H: COC1=CC=C[N]1 + hydrogen atom, [H] | 339

CC(=O)COC(=O)NCc1ccccc1

C-C: methyl radical, [CH3] + O=[C]COC(=O)NCc1ccccc1 | 357
C-C: acetyl radical, C[C]=O + [CH2]OC(=O)NCc1ccccc1 | 343
C-O: [CH2]C(C)=O + [O]C(=O)NCc1ccccc1 | 346
C-O: CC(=O)C[O] + O=[C]NCc1ccccc1 | 415
C-N: CC(=O)CO[C]=O + [NH]Cc1ccccc1 | 436
C-N: CC(=O)COC([NH])=O + benzyl radical, [CH2]c1ccccc1 | 354
C-C: [CH2]NC(=O)OCC(C)=O + phenyl radical, [c]1ccccc1 | 406
C-H: [CH2]C(=O)COC(=O)NCc1ccccc1 + hydrogen atom, [H] | 403
C-H: CC(=O)[CH]OC(=O)NCc1ccccc1 + hydrogen atom, [H] | 376
N-H: CC(=O)COC(=O)[N]Cc1ccccc1 + hydrogen atom, [H] | 451
C-H: CC(=O)COC(=O)N[CH]c1ccccc1 + hydrogen atom, [H] | 348
C-H: CC(=O)COC(=O)NCc1[c]cccc1 + hydrogen atom, [H] | 468
C-H: CC(=O)COC(=O)NCc1c[c]ccc1 + hydrogen atom, [H] | 471
C-H: CC(=O)COC(=O)NCc1cc[c]cc1 + hydrogen atom, [H] | 472

COC(=O)CC(=O)CCc1ccccc1

C-O: methyl radical, [CH3] + [O]C(=O)CC(=O)CCc1ccccc1 | 369
C-O: methoxy radical, C[O] + O=[C]CC(=O)CCc1ccccc1 | 418
C-C: CO[C]=O + [CH2]C(=O)CCc1ccccc1 | 361
C-C: [CH2]C(=O)OC + O=[C]CCc1ccccc1 | 328
C-C: COC(=O)C[C]=O + [CH2]Cc1ccccc1 | 358
C-C: [CH2]C(=O)CC(=O)OC + benzyl radical, [CH2]c1ccccc1 | 302
C-C: [CH2]CC(=O)CC(=O)OC + phenyl radical, [c]1ccccc1 | 431
C-H: [CH2]OC(=O)CC(=O)CCc1ccccc1 + hydrogen atom, [H] | 414
C-H: COC(=O)[CH]C(=O)CCc1ccccc1 + hydrogen atom, [H] | 388
C-H: COC(=O)CC(=O)[CH]Cc1ccccc1 + hydrogen atom, [H] | 383
C-H: COC(=O)CC(=O)C[CH]c1ccccc1 + hydrogen atom, [H] | 365
C-H: COC(=O)CC(=O)CCc1[c]cccc1 + hydrogen atom, [H] | 472
C-H: COC(=O)CC(=O)CCc1c[c]ccc1 + hydrogen atom, [H] | 465
C-H: COC(=O)CC(=O)CCc1cc[c]cc1 + hydrogen atom, [H] | 473